## Electron affinities of radicals, calculated (isolated molecules, 298.15 K, from a machine-learned potential, ±0.02 eV)

radical          anion             electron affinity (eV)
CCC1CC([O])CCS1  CCC1CC([O-])CCS1  2.258